# Computed bond dissociation enthalpy by substituent (isolated molecules, 298.15 K, from a machine-learned potential, ±0.02 eV)

substituent: molecule; product; bond dissociation enthalpy (eV)
ethynyl: C#CCC(O)(O)OC; C#CCC([O])(O)OC + [H]; 4.822
formyl: COC(O)(O)CC=O; COC([O])(O)CC=O + [H]; 4.845
propynyl: CC#CCC(O)(O)OC; CC#CCC([O])(O)OC + [H]; 4.891
acetamido: COC(O)(O)CNC(C)=O; COC([O])(O)CNC(C)=O + [H]; 4.841
H: COC(C)(O)O; COC(C)([O])O + [H]; 4.827
4-cyanophenyl: COC(O)(O)Cc1ccc(C#N)cc1; COC([O])(O)Cc1ccc(C#N)cc1 + [H]; 4.849

tert-butyl: CC(C)(C)c1ccc(N)cc1; CC(C)(C)c1[c]cc(N)cc1 + [H]; 4.819
phenyl: Nc1ccc(-c2ccccc2)cc1 ((4-aminophenyl)benzene); Nc1c[c]c(-c2ccccc2)cc1 + [H]; 4.870
aminomethyl: NCc1ccc(N)cc1; NCc1[c]cc(N)cc1 + [H]; 4.865
trifluoromethoxy: Nc1ccc(OC(F)(F)F)cc1; Nc1c[c]c(OC(F)(F)F)cc1 + [H]; 4.935
carboxymethyl: Nc1ccc(CC(=O)O)cc1; Nc1c[c]c(CC(=O)O)cc1 + [H]; 4.896
trifluoromethyl: Nc1ccc(C(F)(F)F)cc1; Nc1c[c]c(C(F)(F)F)cc1 + [H]; 4.941
acetyl: CC(=O)c1ccc(N)cc1; CC(=O)c1[c]cc(N)cc1 + [H]; 4.842
acetoxy: CC(=O)Oc1ccc(N)cc1; CC(=O)Oc1[c]cc(N)cc1 + [H]; 4.935
methylsulfonyl: CS(=O)(=O)c1ccc(N)cc1; CS(=O)(=O)c1[c]cc(N)cc1 + [H]; 4.959
carbamoyl: NC(=O)c1ccc(N)cc1; NC(=O)c1[c]cc(N)cc1 + [H]; 4.797
vinyl: C=Cc1ccc(N)cc1; C=Cc1[c]cc(N)cc1 + [H]; 4.858
bromo: Nc1ccc(Br)cc1; Nc1c[c]c(Br)cc1 + [H]; 4.935
carboxy: Nc1ccc(C(=O)O)cc1; Nc1c[c]c(C(=O)O)cc1 + [H]; 4.929
formyl: Nc1ccc(C=O)cc1; Nc1c[c]c(C=O)cc1 + [H]; 4.909
methylthio: CSc1ccc(N)cc1; CSc1[c]cc(N)cc1 + [H]; 4.903
acetamido: CC(=O)Nc1ccc(N)cc1; CC(=O)Nc1[c]cc(N)cc1 + [H]; 4.889
benzyl: Nc1ccc(Cc2ccccc2)cc1; Nc1c[c]c(Cc2ccccc2)cc1 + [H]; 4.877
hydroxymethyl: Nc1ccc(CO)cc1; Nc1c[c]c(CO)cc1 + [H]; 4.883
nitro: Nc1ccc([N+](=O)[O-])cc1; Nc1c[c]c([N+](=O)[O-])cc1 + [H]; 5.003
methoxy: COc1ccc(N)cc1; COc1[c]cc(N)cc1 + [H]; 4.876
cyano: N#Cc1ccc(N)cc1; N#Cc1[c]cc(N)cc1 + [H]; 4.955
mercapto: Nc1ccc(S)cc1; Nc1c[c]c(S)cc1 + [H]; 4.907
dimethylamino: CN(C)c1ccc(N)cc1; CN(C)c1[c]cc(N)cc1 + [H]; 4.815
cyclopropyl: Nc1ccc(C2CC2)cc1 ((4-aminophenyl)cyclopropane); Nc1c[c]c(C2CC2)cc1 + [H]; 4.880
methylsulfinyl: CS(=O)c1ccc(N)cc1; CS(=O)c1[c]cc(N)cc1 + [H]; 4.883
H: Nc1ccccc1 (aniline); Nc1c[c]ccc1 + [H]; 4.874
isopropyl: CC(C)c1ccc(N)cc1; CC(C)c1[c]cc(N)cc1 + [H]; 4.847
hydroxy: Nc1ccc(O)cc1; Nc1c[c]c(O)cc1 + [H]; 4.903
oxiranyl: Nc1ccc(C2CO2)cc1 ((4-aminophenyl)oxirane); Nc1c[c]c(C2CO2)cc1 + [H]; 4.887
amino: Nc1ccc(N)cc1; Nc1[c]cc(N)cc1 + [H]; 4.898
methoxycarbonyl: COC(=O)c1ccc(N)cc1; COC(=O)c1[c]cc(N)cc1 + [H]; 4.922
ethynyl: C#Cc1ccc(N)cc1 ((4-aminophenyl)acetylene); C#Cc1[c]cc(N)cc1 + [H]; 4.932
fluoro: Nc1ccc(F)cc1; Nc1c[c]c(F)cc1 + [H]; 4.984
methyl: Cc1ccc(N)cc1; Cc1[c]cc(N)cc1 + [H]; 4.869
ethyl: CCc1ccc(N)cc1; CCc1[c]cc(N)cc1 + [H]; 4.868
chloro: Nc1ccc(Cl)cc1; Nc1c[c]c(Cl)cc1 + [H]; 4.954

acetyl: CC(=O)CS(=O)(=O)NCC(C)(C)C; CC(=O)[CH]S(=O)(=O)NCC(C)(C)C + [H]; 4.232
phenyl: CC(C)(C)CNS(=O)(=O)Cc1ccccc1; CC(C)(C)CNS(=O)(=O)[CH]c1ccccc1 + [H]; 3.991
isopropyl: CC(C)CS(=O)(=O)NCC(C)(C)C; CC(C)[CH]S(=O)(=O)NCC(C)(C)C + [H]; 4.314
acetoxy: CC(=O)OCS(=O)(=O)NCC(C)(C)C; CC(=O)O[CH]S(=O)(=O)NCC(C)(C)C + [H]; 4.308
methoxy: COCS(=O)(=O)NCC(C)(C)C; CO[CH]S(=O)(=O)NCC(C)(C)C + [H]; 4.188
benzyl: CC(C)(C)CNS(=O)(=O)CCc1ccccc1; CC(C)(C)CNS(=O)(=O)[CH]Cc1ccccc1 + [H]; 4.341
trifluoromethyl: CC(C)(C)CNS(=O)(=O)CC(F)(F)F; CC(C)(C)CNS(=O)(=O)[CH]C(F)(F)F + [H]; 4.483
acetamido: CC(=O)NCS(=O)(=O)NCC(C)(C)C; CC(=O)N[CH]S(=O)(=O)NCC(C)(C)C + [H]; 4.150
carboxy: CC(C)(C)CNS(=O)(=O)CC(=O)O; CC(C)(C)CNS(=O)(=O)[CH]C(=O)O + [H]; 4.271
dimethylamino: CN(C)CS(=O)(=O)NCC(C)(C)C; CN(C)[CH]S(=O)(=O)NCC(C)(C)C + [H]; 3.903
ethyl: CCCS(=O)(=O)NCC(C)(C)C; CC[CH]S(=O)(=O)NCC(C)(C)C + [H]; 4.337
methylsulfonyl: CC(C)(C)CNS(=O)(=O)CS(C)(=O)=O; CC(C)(C)CNS(=O)(=O)[CH]S(C)(=O)=O + [H]; 4.454
carbamoyl: CC(C)(C)CNS(=O)(=O)CC(N)=O; CC(C)(C)CNS(=O)(=O)[CH]C(N)=O + [H]; 4.274
H: CC(C)(C)CNS(C)(=O)=O; [CH2]S(=O)(=O)NCC(C)(C)C + [H]; 4.476
hydroxymethyl: CC(C)(C)CNS(=O)(=O)CCO; CC(C)(C)CNS(=O)(=O)[CH]CO + [H]; 4.367
nitro: CC(C)(C)CNS(=O)(=O)C[N+](=O)[O-]; CC(C)(C)CNS(=O)(=O)[CH][N+](=O)[O-] + [H]; 4.384
hydroxy: CC(C)(C)CNS(=O)(=O)CO; CC(C)(C)CNS(=O)(=O)[CH]O + [H]; 4.084
cyano: CC(C)(C)CNS(=O)(=O)CC#N; CC(C)(C)CNS(=O)(=O)[CH]C#N + [H]; 4.134
formyl: CC(C)(C)CNS(=O)(=O)CC=O; CC(C)(C)CNS(=O)(=O)[CH]C=O + [H]; 4.155
bromo: CC(C)(C)CNS(=O)(=O)CBr; CC(C)(C)CNS(=O)(=O)[CH]Br + [H]; 4.285
vinyl: C=CCS(=O)(=O)NCC(C)(C)C; C=C[CH]S(=O)(=O)NCC(C)(C)C + [H]; 3.818
methyl: CCS(=O)(=O)NCC(C)(C)C; C[CH]S(=O)(=O)NCC(C)(C)C + [H]; 4.328
aminomethyl: CC(C)(C)CNS(=O)(=O)CCN; CC(C)(C)CNS(=O)(=O)[CH]CN + [H]; 4.394
mercapto: CC(C)(C)CNS(=O)(=O)CS; CC(C)(C)CNS(=O)(=O)[CH]S + [H]; 4.028
chloro: CC(C)(C)CNS(=O)(=O)CCl; CC(C)(C)CNS(=O)(=O)[CH]Cl + [H]; 4.243
fluoro: CC(C)(C)CNS(=O)(=O)CF; CC(C)(C)CNS(=O)(=O)[CH]F + [H]; 4.351
amino: CC(C)(C)CNS(=O)(=O)CN; CC(C)(C)CNS(=O)(=O)[CH]N + [H]; 3.948
cyclopropyl: CC(C)(C)CNS(=O)(=O)CC1CC1; CC(C)(C)CNS(=O)(=O)[CH]C1CC1 + [H]; 4.238
tert-butyl: CC(C)(C)CNS(=O)(=O)CC(C)(C)C; CC(C)(C)[CH]S(=O)(=O)NCC(C)(C)C + [H]; 4.278
methylthio: CSCS(=O)(=O)NCC(C)(C)C; CS[CH]S(=O)(=O)NCC(C)(C)C + [H]; 4.053
methoxycarbonyl: COC(=O)CS(=O)(=O)NCC(C)(C)C; COC(=O)[CH]S(=O)(=O)NCC(C)(C)C + [H]; 4.280
ethynyl: C#CCS(=O)(=O)NCC(C)(C)C; C#C[CH]S(=O)(=O)NCC(C)(C)C + [H]; 3.949